Geometry of CCc1cnccc1CO, C8H11NO (computed, gas phase, Å, at the energy minimum):

Rotational constants (GHz): 1.825, 1.239, 0.812

21
CCc1cnccc1CO C8H11NO
H -2.494 0.048 -2.970
H -2.377 0.280 1.665
O -0.561 1.205 2.077
H 1.975 -1.610 0.187
C -1.010 -0.108 0.075
N -0.531 -0.486 -2.667
C -1.304 0.121 1.533
H 2.732 0.702 -0.451
H 3.253 0.260 1.177
C -2.009 0.090 -0.874
H 1.097 -0.937 1.549
C 0.255 -0.505 -0.373
H 1.382 -1.000 -2.127
C -1.728 -0.105 -2.220
H 1.879 1.347 0.957
H -3.002 0.391 -0.567
H -1.023 -0.748 2.125
H -0.771 1.988 1.563
C 1.434 -0.727 0.535
C 2.383 0.470 0.555
C 0.417 -0.679 -1.748